Conformers (computed, gas phase, atoms numbered as in the SMILES, hydrogens last, ±0.1 kcal/mol)

NC[C@H]1OCC[C@@]2(NC(=O)NC3CCCC3)CCOCCC[C@H]12:

conformer,shape,ΔE (kcal/mol)
1,H24-N1-C2-C3 77°; N1-C2-C3-O4 143°; C6-C7-N8-C9 60°; C7-N8-C9-O10 -12°; N8-C9-N11-C12 168°; C2 on C3 equatorial; N8 on C7 axial; C17 on C7 equatorial; C22 on C23 equatorial,0.00
2,H24-N1-C2-C3 -51°; N1-C2-C3-O4 61°; C6-C7-N8-C9 -66°; C7-N8-C9-O10 14°; N8-C9-N11-C12 -14°; hydrogen bond N8-H···O19 1.97 Å,2.07
3,H24-N1-C2-C3 -48°; N1-C2-C3-O4 55°; C6-C7-N8-C9 62°; C7-N8-C9-O10 -12°; N8-C9-N11-C12 -170°,4.00
4,H24-N1-C2-C3 -176°; N1-C2-C3-O4 61°; C6-C7-N8-C9 169°; C7-N8-C9-O10 -13°; N8-C9-N11-C12 168°; hydrogen bond N8-H···O4 2.23 Å,4.41
5,H24-N1-C2-C3 -62°; N1-C2-C3-O4 141°; C6-C7-N8-C9 -65°; C7-N8-C9-O10 -9°; N8-C9-N11-C12 167°,5.90

NC[C@H]1ON[C@H](C(F)F)[C@H]1[C@@H](O)C1CCC1:

conformer,shape,ΔE (kcal/mol)
1,H17-N1-C2-C3 67°; N1-C2-C3-O4 -54°; N5-C6-C7-F8 -73°; C6-C10-C11-O12 58°; C10-C11-O12-H27 70°; hydrogen bond O12-H···N1 1.84 Å,0.00
2,H17-N1-C2-C3 60°; N1-C2-C3-O4 -62°; N5-C6-C7-F8 -57°; C6-C10-C11-O12 52°; C10-C11-O12-H27 34°; hydrogen bond O12-H···N1 1.82 Å,1.01
3,H17-N1-C2-C3 -176°; N1-C2-C3-O4 168°; N5-C6-C7-F8 173°; C6-C10-C11-O12 62°; C10-C11-O12-H27 74°; hydrogen bond O12-H···N1 1.89 Å,3.56
4,H17-N1-C2-C3 -94°; N1-C2-C3-O4 -62°; N5-C6-C7-F8 -169°; C6-C10-C11-O12 172°; C10-C11-O12-H27 163°; hydrogen bond N5-H···N1 2.14 Å,3.87
5,H17-N1-C2-C3 170°; N1-C2-C3-O4 157°; N5-C6-C7-F8 64°; C6-C10-C11-O12 175°; C10-C11-O12-H27 -71°; hydrogen bond O12-H···N1 1.83 Å,4.00

NC[C@H]1ON[C@H](C(F)F)[C@@H]1[C@@H](O)C1CCC1:

conformer,shape,ΔE (kcal/mol)
1,H17-N1-C2-C3 -60°; N1-C2-C3-O4 62°; N5-C6-C7-F8 56°; C6-C10-C11-O12 -43°; C10-C11-O12-H27 -173°,0.00
2,H17-N1-C2-C3 53°; N1-C2-C3-O4 -61°; N5-C6-C7-F8 56°; C6-C10-C11-O12 -43°; C10-C11-O12-H27 -174°,0.08
3,H17-N1-C2-C3 58°; N1-C2-C3-O4 173°; N5-C6-C7-F8 174°; C6-C10-C11-O12 -38°; C10-C11-O12-H27 -22°,0.36
4,H17-N1-C2-C3 167°; N1-C2-C3-O4 176°; N5-C6-C7-F8 53°; C6-C10-C11-O12 51°; C10-C11-O12-H27 175°,1.01
5,H17-N1-C2-C3 -66°; N1-C2-C3-O4 -60°; N5-C6-C7-F8 167°; C6-C10-C11-O12 66°; C10-C11-O12-H27 173°,1.07

NC[C@H]1ON[C@@H](C(F)F)[C@H]1[C@@H](O)C1CCC1:

conformer,shape,ΔE (kcal/mol)
1,H17-N1-C2-C3 55°; N1-C2-C3-O4 -64°; N5-C6-C7-F8 -71°; C6-C10-C11-O12 62°; C10-C11-O12-H27 47°; hydrogen bond O12-H···N1 1.78 Å,0.00
2,H17-N1-C2-C3 174°; N1-C2-C3-O4 159°; N5-C6-C7-F8 -162°; C6-C10-C11-O12 -177°; C10-C11-O12-H27 -64°; hydrogen bond O12-H···N1 1.84 Å,1.87
3,H17-N1-C2-C3 -114°; N1-C2-C3-O4 -71°; N5-C6-C7-F8 -170°; C6-C10-C11-O12 169°; C10-C11-O12-H27 69°,2.74
4,H17-N1-C2-C3 172°; N1-C2-C3-O4 157°; N5-C6-C7-F8 -67°; C6-C10-C11-O12 179°; C10-C11-O12-H27 -71°; hydrogen bond O12-H···N1 1.86 Å,3.55
5,H17-N1-C2-C3 173°; N1-C2-C3-O4 177°; N5-C6-C7-F8 -59°; C6-C10-C11-O12 -67°; C10-C11-O12-H27 -60°,4.86

NC[C@H]1S[C@H]2OCN[C@H]3CCC[C@]32SC[C@H]1/C=N\O:

conformer,shape,ΔE (kcal/mol)
1,H20-N1-C2-C3 76°; N1-C2-C3-S4 177°; C15-C16-C17-N18 -117°; C17-N18-O19-H40 178°; S4 on C5 equatorial; C10 on C9 equatorial; C12 on C13 axial; S14 on C13 equatorial; hydrogen bond N1-H···O19 2.29 Å,0.00
2,H20-N1-C2-C3 -55°; N1-C2-C3-S4 66°; C15-C16-C17-N18 -112°; C17-N18-O19-H40 -179°; S4 on C5 equatorial; C10 on C9 equatorial; C12 on C13 axial; S14 on C13 equatorial,0.34
3,H20-N1-C2-C3 80°; N1-C2-C3-S4 -47°; C15-C16-C17-N18 -85°; C17-N18-O19-H40 -178°; S4 on C5 equatorial; C10 on C9 equatorial; C12 on C13 axial; S14 on C13 equatorial,1.51
4,H20-N1-C2-C3 145°; N1-C2-C3-S4 -51°; C15-C16-C17-N18 -115°; C17-N18-O19-H40 179°; S4 on C5 equatorial; C10 on C9 equatorial; C12 on C13 axial; S14 on C13 equatorial,1.93
5,H20-N1-C2-C3 179°; N1-C2-C3-S4 70°; C15-C16-C17-N18 -120°; C17-N18-O19-H40 179°; S4 on C5 equatorial; C10 on C9 equatorial; C12 on C13 axial; S14 on C13 equatorial,3.18

NC[C@H]1S[C@H]2OCN[C@H]3CCC[C@]32SC[C@@H]1/C=N/O:

conformer,shape,ΔE (kcal/mol)
1,H20-N1-C2-C3 -64°; N1-C2-C3-S4 69°; C15-C16-C17-N18 121°; C17-N18-O19-H40 180°; S4 on C5 equatorial; C10 on C9 equatorial; C12 on C13 axial; S14 on C13 equatorial,0.00
2,H20-N1-C2-C3 -87°; N1-C2-C3-S4 -64°; C15-C16-C17-N18 125°; C17-N18-O19-H40 178°; S4 on C5 equatorial; C10 on C9 equatorial; C12 on C13 axial; S14 on C13 equatorial,1.20
3,H20-N1-C2-C3 -64°; N1-C2-C3-S4 69°; C15-C16-C17-N18 -118°; C17-N18-O19-H40 -179°; S4 on C5 equatorial; C10 on C9 equatorial; C12 on C13 axial; S14 on C13 equatorial,1.40